## Computed conformers (gas phase, atoms numbered as in the SMILES, hydrogens last, machine-learned potential, ±0.004 eV)

### CO[C@](O)(Cc1ccncc1)Oc1ccccc1

conformer: shape | relative energy (eV)
- 1: C1-O2-C3-O4 -59°; O2-C3-O4-H22 148°; O2-C3-C5-C6 -177°; C3-C5-C6-C7 102°; O2-C3-O12-C13 69° | 0.000
- 2: C1-O2-C3-O4 -60°; O2-C3-O4-H22 -68°; O2-C3-C5-C6 67°; C3-C5-C6-C7 -83°; O2-C3-O12-C13 171° | 0.079
- 3: C1-O2-C3-O4 -174°; O2-C3-O4-H22 44°; O2-C3-C5-C6 174°; C3-C5-C6-C7 -88°; O2-C3-O12-C13 -79° | 0.081
- 4: C1-O2-C3-O4 -175°; O2-C3-O4-H22 40°; O2-C3-C5-C6 46°; C3-C5-C6-C7 65°; O2-C3-O12-C13 -76° | 0.086
- 5: C1-O2-C3-O4 -62°; O2-C3-O4-H22 76°; O2-C3-C5-C6 -69°; C3-C5-C6-C7 -109°; O2-C3-O12-C13 165° | 0.103

### CO[C@](O)(Cc1ccncc1)c1ccc(Cl)cc1

- 1: C1-O2-C3-O4 -57°; O2-C3-O4-H22 -66°; O2-C3-C5-C6 66°; C3-C5-C6-C7 -83°; O2-C3-C12-C13 43° | 0.000
- 2: C1-O2-C3-O4 -57°; O2-C3-O4-H22 -63°; O2-C3-C5-C6 -64°; C3-C5-C6-C7 -98°; O2-C3-C12-C13 -148° | 0.031
- 3: C1-O2-C3-O4 -59°; O2-C3-O4-H22 -62°; O2-C3-C5-C6 179°; C3-C5-C6-C7 86°; O2-C3-C12-C13 -141° | 0.038
- 4: C1-O2-C3-O4 62°; O2-C3-O4-H22 65°; O2-C3-C5-C6 -172°; C3-C5-C6-C7 -81°; O2-C3-C12-C13 -152° | 0.059

### CO[C@](O)(Cl)CC1CCC1

- 1: C1-O2-C3-O4 173°; O2-C3-O4-H14 -45°; O2-C3-C6-C7 -59°; C3-C6-C7-C8 75° | 0.000
- 2: C1-O2-C3-O4 50°; O2-C3-O4-H14 -87°; O2-C3-C6-C7 53°; C3-C6-C7-C8 80° | 0.007
- 3: C1-O2-C3-O4 49°; O2-C3-O4-H14 -85°; O2-C3-C6-C7 -64°; C3-C6-C7-C8 -177° | 0.008
- 4: C1-O2-C3-O4 49°; O2-C3-O4-H14 -85°; O2-C3-C6-C7 176°; C3-C6-C7-C8 176° | 0.009
- 5: C1-O2-C3-O4 -177°; O2-C3-O4-H14 -43°; O2-C3-C6-C7 -172°; C3-C6-C7-C8 -80° | 0.011

### CO[C@](O)(Cl)C[C@@H]1CO1

- 1: C1-O2-C3-O4 49°; O2-C3-O4-H13 159°; O2-C3-C6-C7 174°; C3-C6-C7-C8 124°; hydrogen bond O4-H···O9 1.91 Å | 0.000
- 2: C1-O2-C3-O4 51°; O2-C3-O4-H13 87°; O2-C3-C6-C7 -71°; C3-C6-C7-C8 32°; hydrogen bond O4-H···O9 1.82 Å | 0.082
- 3: C1-O2-C3-O4 -178°; O2-C3-O4-H13 -42°; O2-C3-C6-C7 -54°; C3-C6-C7-C8 158° | 0.099
- 4: C1-O2-C3-O4 -177°; O2-C3-O4-H13 -44°; O2-C3-C6-C7 -172°; C3-C6-C7-C8 -98° | 0.148
- 5: C1-O2-C3-O4 50°; O2-C3-O4-H13 -87°; O2-C3-C6-C7 -63°; C3-C6-C7-C8 -91° | 0.161